**Computed tautomeric equilibria (isolated molecules, 298.15 K, ±3 kJ/mol)**

tautomer A: tautomer B; ΔH (A to B) (kJ/mol); ΔG (A to B) (kJ/mol)
NCC1CCC(=O)C(c2ccccc2)C1: NCC1CC=C(O)C(c2ccccc2)C1; 35; 36
NCC1CCC(=O)C(c2ccccc2)C1: NCC1CCC(O)=C(c2ccccc2)C1; 21; 22